**Isomers, computed (gas phase, 298.15 K)**

**C4H8ClNO (±0.17 kcal/mol)**

| isomer | relative enthalpy (kcal/mol) |
| --- | --- |
| COCC/N=C/Cl | 1.6 |
| COCC/N=C\Cl | 0.0 |

**C16H18 (±0.7 kcal/mol)**

| isomer | relative enthalpy (kcal/mol) |
| --- | --- |
| CC(C)c1ccc(Cc2ccccc2)cc1 | 4.4 |
| CC(C)c1cccc(Cc2ccccc2)c1 | 4.1 |
| CCc1cc(C)cc(Cc2ccccc2)c1 | 2.7 |
| CC(C)(C)c1ccc(-c2ccccc2)cc1 | 1.3 |
| Cc1ccc(-c2ccc(C(C)C)cc2)cc1 | 0.0 |